Calculated reaction enthalpies from bond strengths (gas phase, 298.15 K, bond dissociation enthalpies in kJ/mol, ±2 kJ/mol):

Fc1ncccn1 + chlorine (ClCl) -> hydrogen chloride (Cl) + Fc1ncc(Cl)cn1; broken H-C in Fc1ncccn1 485.9, Cl-Cl in chlorine (ClCl) 242.0; formed H-Cl in hydrogen chloride (Cl) 431.1, C-Cl in Fc1ncc(Cl)cn1 406.8; ΔH 727.9 - 837.9 = -110.0 kJ/mol

C#Cc1cscn1 + hydrogen chloride (Cl) -> C#Cc1csc(Cl)n1 + hydrogen ([H][H]); broken C-H in C#Cc1cscn1 467.6, Cl-H in hydrogen chloride (Cl) 431.1; formed C-Cl in C#Cc1csc(Cl)n1 388.7, H-H in hydrogen ([H][H]) 435.4; ΔH 898.7 - 824.1 = 74.6 kJ/mol